**Calculated isomers (gas phase, 298.15 K, machine-learned potential, ±1 kJ/mol)**

**C6H10BrNO**

| isomer | enthalpy above the lowest of these (kJ/mol) |
| --- | --- |
| N[C@H]1CCC(=O)[C@H](Br)C1 | 0.0 |
| N[C@H]1CCC(=O)[C@@H](Br)C1 | 7.2 |

**C16H23ClFN3O**

| isomer | enthalpy above the lowest of these (kJ/mol) |
| --- | --- |
| CO[C@H]1C[C@](C)(Cl)[C@H](F)[C@@H](N)[C@H]1/C=N/c1cccc(CN)c1 | 0.0 |
| CO[C@H]1C[C@](C)(Cl)[C@H](F)[C@H](N)[C@@H]1/C=N/c1cccc(CN)c1 | 14.0 |
| CO[C@H]1C[C@](C)(Cl)[C@H](F)[C@H](N)[C@H]1/C=N\c1cccc(CN)c1 | 16.0 |
| CO[C@H]1C[C@](C)(Cl)[C@@H](F)[C@H](N)[C@@H]1/C=N\c1cccc(CN)c1 | 18.1 |

**C8H11Cl**

| isomer | enthalpy above the lowest of these (kJ/mol) |
| --- | --- |
| C#C[C@H]1CCCC[C@@H]1Cl | 0.0 |
| C#C[C@H]1CCCC[C@H]1Cl | 2.3 |

**C12H17N5O**

| isomer | enthalpy above the lowest of these (kJ/mol) |
| --- | --- |
| O[C@H]1CCC[C@@H](/N=N/[C@@H]2Cc3ncnnc3C2)C1 | 0.0 |
| O[C@H]1CCC[C@H](/N=N/[C@@H]2Cc3ncnnc3C2)C1 | 0.4 |